# Reaction enthalpies from bond strengths (calculated, gas phase, 298.15 K, bond dissociation enthalpies in kJ/mol, ±2 kJ/mol)

CC(=O)CC(O)CCO + hydrogen, [H][H] -> ethanol, CCO + CC(=O)CCO: ΔH -15 kJ/mol
  broken: C-C in CC(=O)CC(O)CCO 372, H-H in hydrogen, [H][H] 435
  formed: C-H in ethanol, CCO 426, C-H in CC(=O)CCO 396

CC(=O)CC(O)CCl + hydrogen chloride, Cl -> OC(CCl)CCl + acetaldehyde, CC=O: ΔH 61 kJ/mol
  broken: C-C in CC(=O)CC(O)CCl 359, Cl-H in hydrogen chloride, Cl 431
  formed: C-Cl in OC(CCl)CCl 356, C-H in acetaldehyde, CC=O 373

CC(=O)CC(O)CF + hydrogen fluoride, F -> CC(=O)CC(F)CF + water, O: ΔH 5 kJ/mol
  broken: C-O in CC(=O)CC(O)CF 408, F-H in hydrogen fluoride, F 570
  formed: C-F in CC(=O)CC(F)CF 477, O-H in water, O 496

CC(=O)CC(O)[SiH3] + water, O -> acetic acid, CC(=O)O + CC(O)[SiH3]: ΔH -25 kJ/mol
  broken: C-C in CC(=O)CC(O)[SiH3] 350, O-H in water, O 496
  formed: C-O in acetic acid, CC(=O)O 457, C-H in CC(O)[SiH3] 414

CC(=O)CC(O)c1cccs1 + hydrogen fluoride, F -> OC(CF)c1cccs1 + acetaldehyde, CC=O: ΔH 82 kJ/mol
  broken: C-C in CC(=O)CC(O)c1cccs1 364, F-H in hydrogen fluoride, F 570
  formed: C-F in OC(CF)c1cccs1 479, C-H in acetaldehyde, CC=O 373

CC(=O)NC(O)CC=O + hydrogen chloride, Cl -> CC(=O)NC(O)Cl + acetaldehyde, CC=O: ΔH 30 kJ/mol
  broken: C-C in CC(=O)NC(O)CC=O 330, Cl-H in hydrogen chloride, Cl 431
  formed: C-Cl in CC(=O)NC(O)Cl 332, C-H in acetaldehyde, CC=O 399

CC(=O)NC(O)Cc1ccc(F)cc1 + methane, C -> N-methylacetamide, CNC(C)=O + OCCc1ccc(F)cc1: ΔH 60 kJ/mol
  broken: N-C in CC(=O)NC(O)Cc1ccc(F)cc1 415, C-H in methane, C 438
  formed: N-C in N-methylacetamide, CNC(C)=O 394, C-H in OCCc1ccc(F)cc1 399